## Computed geometry (gas phase, Å, at the energy minimum)

35
C14H19NS
C -0.078 1.568 -0.688
H -0.972 3.467 -2.488
H 2.506 -1.755 -0.511
H 0.177 1.430 -3.490
C 0.401 -2.600 3.281
H 0.741 2.176 -1.094
H -1.442 1.682 0.968
N 1.253 -1.875 2.555
H -1.040 -4.188 3.405
C 1.782 0.113 0.290
C -0.800 2.356 0.396
C 0.641 -3.188 0.647
H -0.129 2.846 1.099
H 3.271 -1.261 0.999
C 2.321 -1.307 0.467
H -1.155 0.265 -3.621
H -0.296 -0.407 0.112
C -0.242 -3.934 1.414
H -2.671 3.421 -0.014
C -0.463 0.746 -2.934
H -1.243 4.375 -0.346
C 1.375 -2.169 1.253
S 0.572 -0.547 -2.138
H 1.651 0.559 1.280
H 0.330 -2.337 4.329
C 0.451 0.172 -0.438
H 2.512 0.712 -0.258
H -0.822 -4.729 0.967
C -0.367 -3.637 2.764
C -1.134 1.448 -1.773
H 0.761 -3.379 -0.411
C -1.659 3.370 -0.412
H -1.928 0.799 -1.383
C -1.661 2.872 -1.884
H -2.645 2.939 -2.345
SMILES: c1ccc(CC[C@@H]2SC[C@@H]3CCC[C@H]32)nc1

35
C14H19NS
C 0.379 2.799 0.554
C 0.099 0.318 -0.086
H 0.022 -0.226 -2.145
C -1.949 -3.517 -1.444
C -0.512 0.455 -1.478
C 3.472 0.916 1.429
C -2.284 -1.278 -1.090
H 4.241 0.990 0.657
S -0.660 1.434 1.138
H -0.054 -0.699 0.281
H -2.347 0.240 -2.568
H -2.835 -4.912 -0.072
C -3.261 -2.857 0.432
C -2.700 -3.872 -0.330
H -1.495 -4.280 -2.063
H 2.073 2.206 2.421
H -3.850 -3.084 1.309
H 3.307 3.111 1.541
H -3.459 -0.718 0.616
H 1.743 -0.284 1.856
H 0.407 3.570 1.323
C 1.758 2.191 0.287
H 2.231 2.719 -0.542
H -0.058 3.229 -0.346
C -3.048 -1.540 0.047
H 2.012 0.474 -1.050
C 2.394 -0.075 1.003
C 1.589 0.679 -0.064
H -0.348 1.468 -1.852
H 2.784 -1.023 0.635
C 2.683 2.219 1.514
H -2.558 0.829 -0.917
H 3.960 0.647 2.365
C -2.002 0.128 -1.539
N -1.737 -2.256 -1.825
SMILES: c1ccc(CC[C@@H]2SC[C@H]3CCC[C@H]32)nc1

50
C20H30
C 1.271 -3.387 -1.041
H -0.213 -2.499 1.016
H -0.626 0.441 1.582
C -0.922 3.678 -1.398
H -1.699 -1.360 -1.993
H -3.028 5.158 0.810
H -0.849 3.435 -2.450
C -0.049 -1.159 -0.608
C -2.048 4.340 -0.918
C 1.328 1.098 -0.530
H -1.196 4.526 2.352
C 1.606 -1.506 1.388
H 3.134 -2.941 1.892
C 1.308 2.543 -1.042
H 0.476 -2.004 -2.493
C 0.114 3.311 -0.541
H 1.856 -1.414 -1.605
H 2.792 -4.481 0.010
C 0.091 0.331 -0.984
H 0.399 -3.887 -0.612
C -2.549 -0.882 -0.067
H 1.303 2.542 -2.135
C 2.193 -2.916 1.337
C -2.241 -0.998 1.424
C -0.794 -0.627 1.745
C 0.152 -1.472 0.891
H 2.247 -0.831 0.822
H 2.224 3.047 -0.727
C -1.124 4.289 1.299
H -1.583 -2.657 -0.815
H -2.843 4.611 -1.599
C -2.154 4.646 0.434
H 0.796 3.356 1.495
C 0.918 -1.967 -1.493
H -0.595 -0.818 2.802
H 0.037 0.383 -2.079
C -1.497 -1.572 -0.939
H 2.243 0.615 -0.878
C -0.001 3.630 0.814
H -3.530 -1.315 -0.275
H -0.777 0.881 -0.624
H -2.934 -0.380 1.996
H 1.631 -1.157 2.424
H 1.542 -3.965 -1.926
C 2.451 -3.447 -0.070
H 1.375 1.119 0.560
H 3.279 -2.885 -0.513
H 1.509 -3.593 1.858
H -2.621 0.172 -0.339
H -2.402 -2.033 1.742
SMILES: c1ccc(CCC[C@@]23CCCCC[C@H]2CCCC3)cc1

53
C21H30O2
H 4.954 -1.142 1.053
C 4.681 1.887 -0.216
O -4.682 -0.631 0.372
C -1.672 -0.601 -1.815
H -3.338 -3.084 -1.399
H -4.796 -3.021 -0.386
H 2.519 -0.966 1.411
H 4.539 4.662 1.726
C -0.162 -0.712 0.685
C 4.717 3.234 0.133
H -4.209 -0.924 -1.612
H -5.387 1.146 0.995
H 4.763 -0.693 -0.634
C -0.214 -0.158 -1.744
C 4.237 1.303 2.065
H 4.117 2.935 3.450
H 2.438 -0.412 -1.589
H -2.096 -0.911 1.594
C -2.414 -0.486 -0.475
C 1.997 -0.347 -0.588
C 4.510 3.617 1.452
H -1.200 -3.149 1.409
O -3.063 -3.117 0.639
H -1.263 -3.083 -0.359
C 4.439 0.904 0.742
C -3.776 -2.658 -0.487
C 4.272 2.646 2.420
H -4.025 1.380 -1.704
H -1.833 1.620 -0.489
C -2.640 0.999 -0.101
C 0.567 -0.878 -0.648
H 0.610 -1.945 -0.899
H -4.121 2.552 -0.409
C -3.803 -1.146 -0.613
H 0.359 -1.255 1.477
H 4.055 0.552 2.824
H 0.266 -0.324 -2.711
H -5.986 0.646 -0.595
C -1.716 -2.695 0.563
H 4.907 3.981 -0.625
C 2.906 -1.072 0.395
C 4.346 -0.550 0.365
H -1.706 -1.637 -2.163
H -2.205 -0.010 -2.566
H 1.964 0.718 -0.336
C -5.101 0.690 0.049
C -3.983 1.492 -0.619
H 2.910 -2.141 0.169
H -0.156 0.918 -1.554
C -1.617 -1.179 0.648
H 4.840 1.594 -1.247
H -2.624 1.102 0.986
H -0.126 0.348 0.963
SMILES: c1ccc(CCC[C@@H]2CC[C@@]34CCCO[C@@H]3COC[C@H]4C2)cc1

53
C21H30O2
C 0.802 -3.503 -2.735
H 3.109 -2.447 -4.998
H -0.930 -2.895 -0.664
H 0.425 3.186 0.213
H -1.017 1.782 4.267
H -0.928 3.528 4.544
C 2.137 -2.643 -4.568
H -2.534 1.008 1.157
C -0.261 -2.564 -4.701
H 0.350 0.523 2.998
C 0.373 -0.958 0.944
H -3.288 4.309 0.749
H -1.658 4.958 0.997
C -1.564 0.668 1.513
C -0.348 -3.161 -3.449
H 0.090 -5.021 -1.414
C 2.042 -3.237 -3.312
H -0.240 3.818 2.189
C -0.386 2.452 0.179
C 0.985 -2.302 -5.265
H 1.690 -4.412 -1.025
H -1.068 -0.135 -0.429
C 0.905 -1.895 -0.137
C 0.695 -4.113 -1.363
C -0.576 2.717 3.911
C -2.252 4.037 0.942
H 2.286 -0.222 1.609
H -1.322 -3.364 -3.021
H 1.622 0.690 0.263
H 0.968 -1.346 -1.082
C 0.078 -3.158 -0.338
H -2.454 2.391 -0.427
H 2.475 1.733 3.297
H -0.132 1.739 -0.604
H 2.944 -3.498 -2.772
C -0.535 1.803 1.565
H -1.726 0.292 2.527
C -1.046 -0.464 0.614
C -0.907 2.987 2.463
H -1.738 -1.305 0.677
H -1.163 -2.306 -5.238
H 1.857 3.009 2.243
H -1.582 3.766 -1.068
O 0.851 2.688 4.038
H 1.931 -2.182 0.120
C 1.360 0.192 1.200
H 0.311 -1.522 1.883
C -1.710 3.147 -0.178
H -0.026 -3.679 0.617
C 0.718 1.155 2.181
C 1.566 2.182 2.900
H 1.054 -1.839 -6.239
O -2.230 3.415 2.224
SMILES: c1ccc(CCC[C@@H]2CC[C@@]34CCCO[C@H]3COC[C@@H]4C2)cc1

53
C21H30O2
H -3.088 -1.355 -2.996
C -1.867 -0.304 -0.763
C 0.792 3.038 1.002
H -0.831 2.979 -1.354
H 2.819 2.770 1.659
H -2.809 -0.802 -0.989
H -0.022 -2.103 0.823
C 1.334 -0.839 3.743
O -1.594 -3.151 -1.367
C -0.696 -0.899 -1.555
H -1.691 -0.460 0.304
H 2.679 -0.389 -0.889
H 1.351 -1.919 3.682
H 2.250 1.467 0.640
H 1.119 3.655 0.159
H -2.281 -1.933 -4.437
C 0.537 -0.128 -1.050
C 0.996 1.178 5.002
H -1.354 2.891 0.948
C -1.999 -3.190 -2.733
H -1.233 0.140 -3.426
C 1.954 2.138 1.447
C -0.414 -2.383 -1.299
H -0.099 -1.183 -3.610
C -0.697 2.009 -0.866
C -2.164 -1.805 -3.359
H 0.411 -0.074 0.036
H 1.298 3.011 3.937
C 1.797 -0.953 -1.196
H 1.913 -0.588 1.695
C 0.507 1.313 -1.529
C -0.496 2.295 0.631
H 0.415 1.362 -2.616
H 0.244 -2.726 -2.112
H 0.752 1.676 5.930
C -1.992 1.198 -1.067
C 1.647 -0.082 2.616
H -0.556 1.371 1.212
H -2.938 -3.739 -2.760
H 0.767 -0.799 5.814
C 1.305 1.930 3.875
H -2.333 1.320 -2.098
H 0.579 3.732 1.817
H 1.429 1.837 -1.273
O 1.732 -2.084 -0.312
C 0.415 -2.592 -0.054
C 1.632 1.312 2.666
H -2.775 1.629 -0.439
C -0.990 -0.858 -3.063
C 1.006 -0.212 4.938
H -1.250 -3.760 -3.297
H 0.528 -3.652 0.160
H 1.960 -1.290 -2.226
SMILES: c1ccc(CCC[C@@H]2CC[C@]34CCCO[C@@H]3COC[C@H]4C2)cc1